Conformers, calculated (isolated molecules, atoms numbered as in the SMILES, hydrogens last, from a machine-learned potential, ±0.1 kcal/mol)

**O=C/C=C/[C@@H]1C[C@H]1c1ccccc1**

conformer  shape                                                 energy above the lowest (kcal/mol)
1          O1-C2-C3-C4 -180°; C3-C4-C5-C6 26°; C6-C7-C8-C9 152°  0.00
2          O1-C2-C3-C4 -179°; C3-C4-C5-C6 27°; C6-C7-C8-C9 132°  0.14
3          O1-C2-C3-C4 -180°; C3-C4-C5-C6 32°; C6-C7-C8-C9 -55°  0.19
4          O1-C2-C3-C4 -179°; C3-C4-C5-C6 6°; C6-C7-C8-C9 111°   0.50
5          O1-C2-C3-C4 -1°; C3-C4-C5-C6 22°; C6-C7-C8-C9 158°    2.15

**O=C/C=C\[C@@H]1C[C@@H]1c1ccccc1**

conformer  shape                                                    energy above the lowest (kcal/mol)
1          O1-C2-C3-C4 -179°; C3-C4-C5-C6 -146°; C6-C7-C8-C9 -146°  0.00
2          O1-C2-C3-C4 179°; C3-C4-C5-C6 -144°; C6-C7-C8-C9 18°     0.18
3          O1-C2-C3-C4 -1°; C3-C4-C5-C6 -147°; C6-C7-C8-C9 -145°    0.41